# Vibrations, computed (gas phase, harmonic)

## C=C(C)/C=C\CS, C6H10S

Frequencies (harmonic, cm-1): 41, 58, 198, 226, 266, 301, 314, 366, 441, 544, 646, 680, 728, 795, 807, 842, 913, 971, 1003, 1013, 1026, 1067, 1069, 1200, 1270, 1288, 1350, 1406, 1435, 1461, 1492, 1498, 1516, 1648, 1690, 2704, 3036, 3079, 3102, 3127, 3142, 3148, 3164, 3189, 3239
Zero-point energy: 373.8 kJ/mol
Entropy at 298.15 K (vibrations below 60 cm^-1 counted as 60): 381.0 J/(mol K)
Rotational constants (GHz): 4.577, 1.038, 0.935

## C=C(C)C/C=C/C(=O)O, C7H10O2

Frequencies (harmonic, cm-1): 31, 52, 81, 138, 173, 196, 275, 327, 392, 448, 458, 546, 608, 654, 721, 741, 829, 874, 905, 920, 972, 997, 1011, 1040, 1068, 1100, 1156, 1212, 1284, 1300, 1319, 1340, 1402, 1417, 1453, 1478, 1490, 1502, 1701, 1714, 1802, 3029, 3033, 3085, 3091, 3131, 3143, 3163, 3196, 3232, 3776
Zero-point energy: 412.7 kJ/mol
Entropy at 298.15 K (vibrations below 60 cm^-1 counted as 60): 414.1 J/(mol K)
Rotational constants (GHz): 3.937, 0.661, 0.638

## C=C(C)C/C=C/C(=O)OC, C8H12O2

Frequencies (harmonic, cm-1): 28, 46, 76, 99, 148, 156, 188, 216, 278, 311, 330, 394, 445, 451, 552, 713, 722, 743, 830, 879, 910, 919, 956, 996, 1009, 1034, 1057, 1069, 1108, 1184, 1186, 1220, 1245, 1296, 1313, 1329, 1369, 1416, 1452, 1477, 1479, 1490, 1496, 1502, 1509, 1701, 1714, 1782, 3029, 3032, 3065, 3083, 3091, 3131, 3142, 3147, 3162, 3180, 3192, 3231
Zero-point energy: 486.3 kJ/mol
Entropy at 298.15 K (vibrations below 60 cm^-1 counted as 60): 446.3 J/(mol K)
Rotational constants (GHz): 3.727, 0.488, 0.475